# Calculated bonds broken and formed (gas phase, 298.15 K, bond dissociation enthalpies in kJ/mol, machine-learned potential, ±1.9 kJ/mol)

acetone, CC(C)=O + hydrogen peroxide, OO -> methanol, CO + acetic acid, CC(=O)O; broken C-C in acetone, CC(C)=O 352.2, O-O in hydrogen peroxide, OO 209.5; formed C-O in methanol, CO 384.1, C-O in acetic acid, CC(=O)O 457.5; ΔH 561.7 - 841.6 = -279.9 kJ/mol

acetamide, CC(N)=O + hydrogen fluoride, F -> NF + acetaldehyde, CC=O; broken N-C in acetamide, CC(N)=O 410.2, F-H in hydrogen fluoride, F 570.3; formed N-F in NF 291.8, C-H in acetaldehyde, CC=O 372.9; ΔH 980.5 - 664.7 = 315.8 kJ/mol

CCC(=O)CC(=O)O + hydrogen chloride, Cl -> O=C(O)CC(=O)Cl + ethane, CC; broken C-C in CCC(=O)CC(=O)O 357.1, Cl-H in hydrogen chloride, Cl 431.1; formed C-Cl in O=C(O)CC(=O)Cl 348.0, C-H in ethane, CC 422.8; ΔH 788.2 - 770.8 = 17.4 kJ/mol

CCC(=O)CC(F)(F)F + chlorine, ClCl -> CCC(=O)Cl + FC(F)(F)CCl; broken C-C in CCC(=O)CC(F)(F)F 349.2, Cl-Cl in chlorine, ClCl 242.0; formed C-Cl in CCC(=O)Cl 354.6, C-Cl in FC(F)(F)CCl 345.5; ΔH 591.2 - 700.1 = -108.9 kJ/mol